Tautomers, calculated (gas phase, 298.15 K, ±0.03 eV):

tautomer A                    tautomer B                   ΔH (A to B) (eV)  ΔG (A to B) (eV)
C=C(O)Nc1oc(-c2ccccc2)cc1Br   CC(=O)Nc1oc(-c2ccccc2)cc1Br  -1.024            -1.032
CC(=O)N=C1OC(c2ccccc2)=CC1Br  CC(=O)Nc1oc(-c2ccccc2)cc1Br  -0.354            -0.353
CC(O)=Nc1oc(-c2ccccc2)cc1Br   CC(=O)Nc1oc(-c2ccccc2)cc1Br  -0.298            -0.311
C=C(O)N=C1OC(c2ccccc2)=CC1Br  CC(=O)Nc1oc(-c2ccccc2)cc1Br  -1.140            -1.172
CN(C)C(=CO)c1ccccc1           CN(C)C(C=O)c1ccccc1          -0.149            -0.158
CCC1C=C(C#N)OC1=N             CCc1cc(C#N)oc1N              -0.303            -0.326